## Proton affinities, calculated (gas phase, 298.15 K, ±0.02 eV)

### CC(=O)OCNC(=O)CCO

ion formed: atom | proton affinity (eV)
- CC(=O)OCNC(=[OH+])CCO: O | 9.575
- CC(=[OH+])OCNC(=O)CCO: O | 8.853

### CC(=O)OCNC(=O)CCc1ccccc1

- CC(=O)OCNC(=[OH+])CCc1ccccc1: O | 9.357

### CC(=O)OCNC(=O)CCl

- CC(=O)OCNC(=[OH+])CCl: O | 9.190

### CC(=O)OCNC(=O)CF

- CC(=O)OCNC(=[OH+])CF: O | 9.153

### CC(=O)OCNC(=O)CO

- CC(=O)OCNC(=[OH+])CO: O | 9.400
- CC(=[OH+])OCNC(=O)CO: O | 8.744

### CC(=O)OCNC(=O)COC(C)=O

- CC(=O)OCNC(=[OH+])COC(C)=O: O | 9.398
- CC(=O)OCNC(=O)C[OH+]C(C)=O: O | 8.121